## Bond dissociation enthalpies, computed (isolated molecules, 298.15 K, some bonds left out, from a machine-learned potential, ±2 kJ/mol)

### COC(=O)C1CCCS1

bond	radicals formed	bond dissociation enthalpy (kJ/mol)
C-O	C[O] + O=[C]C1CCCS1	421.5
C-C	CO[C]=O + [CH]1CCCS1	354.2
C-H	[CH2]OC(=O)C1CCCS1 + [H]	416.4
C-H	COC(=O)[C]1CCCS1 + [H]	346.6
C-H	COC(=O)C1[CH]CCS1 + [H]	421.0
C-H	COC(=O)C1C[CH]CS1 + [H]	413.3
C-H	COC(=O)C1CC[CH]S1 + [H]	389.9

### CC(=O)C1(C)CCCC1

bond	radicals formed	bond dissociation enthalpy (kJ/mol)
C-C	[CH3] + CC1([C]=O)CCCC1	346.6
C-C	C[C]=O + C[C]1CCCC1	327.5
C-C	CC(=O)[C]1CCCC1 + [CH3]	317.8
C-H	[CH2]C(=O)C1(C)CCCC1 + [H]	401.4
C-H	[CH2]C1(C(C)=O)CCCC1 + [H]	423.1
C-H	CC(=O)C1(C)[CH]CCC1 + [H]	400.9
C-H	CC(=O)C1(C)C[CH]CC1 + [H]	403.9

### [N-]=[N+]=CCS

bond	radicals formed	bond dissociation enthalpy (kJ/mol)
C-C	[CH]=[N+]=[N-] + [CH2]S	332.6
C-S	[CH2]C=[N+]=[N-] + [SH]	234.7
C-H	[N-]=[N+]=[C]CS + [H]	402.3
C-H	[N-]=[N+]=C[CH]S + [H]	306.5
S-H	[N-]=[N+]=CC[S] + [H]	360.9

### C=CC(OC=N)B(O)O

bond	radicals formed	bond dissociation enthalpy (kJ/mol)
C-C	[CH]=C + N=CO[CH]B(O)O	381.6
C-O	C=C[CH]B(O)O + N=C[O]	262.3
C-O	C=CC([O])B(O)O + [CH]=N	393.4
C-B	C=C[CH]OC=N + O[B]O	360.2
C-H	[CH]=CC(OC=N)B(O)O + [H]	468.9
C-H	C=[C]C(OC=N)B(O)O + [H]	455.6
C-H	C=C[C](OC=N)B(O)O + [H]	327.5
C-H	C=CC(O[C]=N)B(O)O + [H]	421.6
N-H	C=CC(OC=[N])B(O)O + [H]	420.7
O-H	C=CC(OC=N)B([O])O + [H]	482.8

### C=Cn1ccc(=O)cc1

bond	radicals formed	bond dissociation enthalpy (kJ/mol)
C-N	[CH]=C + O=C1C=C[N]C=C1	371.5
C-H	[CH]=Cn1ccc(=O)cc1 + [H]	469.9
C-H	C=[C]n1ccc(=O)cc1 + [H]	455.0
C-H	C=Cn1[c]cc(=O)cc1 + [H]	466.0
C-H	C=Cn1c[c]c(=O)cc1 + [H]	484.5

### COC(=O)CC(O)OC

bond	radicals formed	bond dissociation enthalpy (kJ/mol)
C-O	[CH3] + COC(O)CC([O])=O	376.3
C-O	C[O] + COC(O)C[C]=O	427.0
C-C	CO[C]=O + [CH2]C(O)OC	404.8
C-C	[CH2]C(=O)OC + CO[CH]O	366.2
C-O	CO[CH]CC(=O)OC + [OH]	425.1
C-O	COC(=O)C[CH]O + C[O]	377.0
C-O	COC(=O)CC([O])O + [CH3]	361.9
C-H	[CH2]OC(=O)CC(O)OC + [H]	425.6
C-H	COC(=O)[CH]C(O)OC + [H]	411.3
C-H	CO[C](O)CC(=O)OC + [H]	398.4
O-H	COC(=O)CC([O])OC + [H]	454.0
C-H	[CH2]OC(O)CC(=O)OC + [H]	406.6